Calculated dissociation curves (gas phase, molecules kept rigid in the shapes that they have in contact, zero with the same shapes far apart, ±0.1 kcal/mol):

**C#C[C@@H](C)F and acetonitrile (CC#N), F···C**

{"distance_angstrom": 2.58, "energy_kcal_per_mol": -2.4}
{"distance_angstrom": 2.78, "energy_kcal_per_mol": -4.2}
{"distance_angstrom": 2.98, "energy_kcal_per_mol": -4.6}
{"distance_angstrom": 3.18, "energy_kcal_per_mol": -4.4}
{"distance_angstrom": 3.38, "energy_kcal_per_mol": -3.9}
{"distance_angstrom": 3.68, "energy_kcal_per_mol": -3.1}
{"distance_angstrom": 3.98, "energy_kcal_per_mol": -2.5}
{"distance_angstrom": 4.48, "energy_kcal_per_mol": -1.6}
{"distance_angstrom": 4.98, "energy_kcal_per_mol": -1.1}
{"distance_angstrom": 5.98, "energy_kcal_per_mol": -0.6}
{"distance_angstrom": 6.98, "energy_kcal_per_mol": -0.4}
{"distance_angstrom": 8.98, "energy_kcal_per_mol": -0.2}

**C[C@@H](O)C#N and furan (c1ccoc1), C···C**

{"distance_angstrom": 2.88, "energy_kcal_per_mol": -2.8}
{"distance_angstrom": 3.08, "energy_kcal_per_mol": -5.5}
{"distance_angstrom": 3.28, "energy_kcal_per_mol": -6.1}
{"distance_angstrom": 3.48, "energy_kcal_per_mol": -5.8}
{"distance_angstrom": 3.68, "energy_kcal_per_mol": -5.1}
{"distance_angstrom": 3.98, "energy_kcal_per_mol": -3.9}
{"distance_angstrom": 4.28, "energy_kcal_per_mol": -3.0}
{"distance_angstrom": 4.78, "energy_kcal_per_mol": -1.8}
{"distance_angstrom": 5.28, "energy_kcal_per_mol": -1.2}
{"distance_angstrom": 6.28, "energy_kcal_per_mol": -0.5}
{"distance_angstrom": 7.28, "energy_kcal_per_mol": -0.3}
{"distance_angstrom": 9.28, "energy_kcal_per_mol": -0.1}

**CC(C)(C)CCl and acetamide (CC(N)=O), Cl···H**

{"distance_angstrom": 2.06, "energy_kcal_per_mol": -3.4}
{"distance_angstrom": 2.26, "energy_kcal_per_mol": -6.5}
{"distance_angstrom": 2.46, "energy_kcal_per_mol": -7.2}
{"distance_angstrom": 2.66, "energy_kcal_per_mol": -6.8}
{"distance_angstrom": 2.86, "energy_kcal_per_mol": -6.1}
{"distance_angstrom": 3.16, "energy_kcal_per_mol": -4.8}
{"distance_angstrom": 3.46, "energy_kcal_per_mol": -3.7}
{"distance_angstrom": 3.96, "energy_kcal_per_mol": -2.4}
{"distance_angstrom": 4.46, "energy_kcal_per_mol": -1.5}
{"distance_angstrom": 5.46, "energy_kcal_per_mol": -0.7}
{"distance_angstrom": 6.46, "energy_kcal_per_mol": -0.4}
{"distance_angstrom": 8.46, "energy_kcal_per_mol": -0.2}

**CC1CCCC1 and OC=O, C···H**

{"distance_angstrom": 1.99, "energy_kcal_per_mol": -0.9}
{"distance_angstrom": 2.19, "energy_kcal_per_mol": -2.5}
{"distance_angstrom": 2.39, "energy_kcal_per_mol": -2.8}
{"distance_angstrom": 2.59, "energy_kcal_per_mol": -2.6}
{"distance_angstrom": 2.79, "energy_kcal_per_mol": -2.2}
{"distance_angstrom": 3.09, "energy_kcal_per_mol": -1.7}
{"distance_angstrom": 3.39, "energy_kcal_per_mol": -1.2}
{"distance_angstrom": 3.89, "energy_kcal_per_mol": -0.7}
{"distance_angstrom": 4.39, "energy_kcal_per_mol": -0.4}
{"distance_angstrom": 5.39, "energy_kcal_per_mol": -0.1}
{"distance_angstrom": 6.39, "energy_kcal_per_mol": -0.1}
{"distance_angstrom": 8.39, "energy_kcal_per_mol": 0.0}

**CC#CC[SiH3] and methanol (CO), C···H**

{"distance_angstrom": 1.86, "energy_kcal_per_mol": -1.9}
{"distance_angstrom": 2.06, "energy_kcal_per_mol": -4.4}
{"distance_angstrom": 2.26, "energy_kcal_per_mol": -5.0}
{"distance_angstrom": 2.46, "energy_kcal_per_mol": -4.7}
{"distance_angstrom": 2.66, "energy_kcal_per_mol": -4.1}
{"distance_angstrom": 2.96, "energy_kcal_per_mol": -3.1}
{"distance_angstrom": 3.26, "energy_kcal_per_mol": -2.2}
{"distance_angstrom": 3.76, "energy_kcal_per_mol": -1.3}
{"distance_angstrom": 4.26, "energy_kcal_per_mol": -0.8}
{"distance_angstrom": 5.26, "energy_kcal_per_mol": -0.3}
{"distance_angstrom": 6.26, "energy_kcal_per_mol": -0.1}
{"distance_angstrom": 8.26, "energy_kcal_per_mol": 0.0}

**OC(O)CBr and acetamide (CC(N)=O), H···O**

{"distance_angstrom": 1.37, "energy_kcal_per_mol": -4.5}
{"distance_angstrom": 1.57, "energy_kcal_per_mol": -10.9}
{"distance_angstrom": 1.77, "energy_kcal_per_mol": -12.2}
{"distance_angstrom": 1.97, "energy_kcal_per_mol": -11.5}
{"distance_angstrom": 2.17, "energy_kcal_per_mol": -10.0}
{"distance_angstrom": 2.47, "energy_kcal_per_mol": -7.7}
{"distance_angstrom": 2.77, "energy_kcal_per_mol": -5.7}
{"distance_angstrom": 3.27, "energy_kcal_per_mol": -3.4}
{"distance_angstrom": 3.77, "energy_kcal_per_mol": -2.1}
{"distance_angstrom": 4.77, "energy_kcal_per_mol": -0.9}
{"distance_angstrom": 5.77, "energy_kcal_per_mol": -0.4}
{"distance_angstrom": 7.77, "energy_kcal_per_mol": -0.1}